## Calculated reaction enthalpies from bond strengths (isolated molecules, 298.15 K, bond dissociation enthalpies in kcal/mol, from a machine-learned potential, ±0.6 kcal/mol)

CP(C)C=C(C1CC1)C(F)(F)F + Br → FC(F)(F)C(=CBr)C1CC1 + CPC
Broken: C-P in CP(C)C=C(C1CC1)C(F)(F)F 85.2, Br-H in Br 87.2
Formed: C-Br in FC(F)(F)C(=CBr)C1CC1 79.8, P-H in CPC 80.1
ΔH = 172.4 - 159.9 = 12.5 kcal/mol

O=Cc1ccc(C2CC2)cc1C1CC1 + ClCl → Cl + O=Cc1cc(Cl)c(C2CC2)cc1C1CC1
Broken: H-C in O=Cc1ccc(C2CC2)cc1C1CC1 112.3, Cl-Cl in ClCl 57.8
Formed: H-Cl in Cl 103.0, C-Cl in O=Cc1cc(Cl)c(C2CC2)cc1C1CC1 95.4
ΔH = 170.1 - 198.4 = -28.3 kcal/mol

NCOC(=O)c1cccc(C=O)c1 + C → CC(=O)c1cccc(C(=O)OCN)c1 + [H][H]
Broken: C-H in NCOC(=O)c1cccc(C=O)c1 91.2, C-H in C 104.7
Formed: C-C in CC(=O)c1cccc(C(=O)OCN)c1 85.6, H-H in [H][H] 104.1
ΔH = 195.9 - 189.7 = 6.2 kcal/mol